Isomers (calculated, isolated molecules, 298.15 K)

C7H6FNO2 (±2 kJ/mol)

| isomer | relative enthalpy (kJ/mol) |
| --- | --- |
| CC(=O)Oc1ncccc1F | 19 |
| COC(=O)c1ncccc1F | 53 |
| COC(=O)c1cccnc1F | 15 |
| COC(=O)c1cc(F)ccn1 | 28 |
| CC(=O)Oc1ccnc(F)c1 | 0 |

C5H11BNO3P (±2 kJ/mol)

| isomer | relative enthalpy (kJ/mol) |
| --- | --- |
| CP(C)C[C@@](O)(C#N)B(O)O | 3 |
| CP(C)[C@@](O)(C#N)CB(O)O | 0 |

C9H12N4O3S (±1.1 kJ/mol)

| isomer | relative enthalpy (kJ/mol) |
| --- | --- |
| CS(=O)(=O)c1ncc2c(n1)[C@@](N)(/C=N/O)CC2 | 0 |
| CS(=O)(=O)c1ncc2c(n1)[C@@](N)(/C=N\O)CC2 | 3 |

C11H12N2O (±3 kJ/mol)

| isomer | relative enthalpy (kJ/mol) |
| --- | --- |
| C/N=C(\Cc1ccc(C#N)cc1)OC | 83 |
| OCc1c[nH]c(Cc2ccccc2)n1 | 3 |
| CC(=O)NCC=C=Cc1ccncc1 | 125 |
| COc1ccc2ccc(CN)cc2n1 | 0 |
| C/N=C(\CCC#N)Oc1ccccc1 | 92 |
| CCN(C=O)Cc1ccc(C#N)cc1 | 10 |
| N#C[C@@H]1CN(c2ccccc2)CCO1 | 112 |
| C/N=C(/CCO)c1ccc(C#N)cc1 | 85 |

C10H10Cl2O (±1 kJ/mol)

| isomer | relative enthalpy (kJ/mol) |
| --- | --- |
| ClCCO/C=C\c1ccc(Cl)cc1 | 1 |
| ClCCO/C=C/c1ccc(Cl)cc1 | 0 |

C20H28N2O2 (±1.4 kJ/mol)

| isomer | relative enthalpy (kJ/mol) |
| --- | --- |
| CC(=O)[C@@H]1CC[C@@H]2NCC[C@H](C#Cc3cocc3N(C)C)C[C@H]2C1 | 10 |
| CC(=O)[C@@H]1CC[C@@H]2NCC[C@@H](C#Cc3cocc3N(C)C)C[C@H]2C1 | 0 |
| CC(=O)[C@@H]1CC[C@@H]2NCC[C@@H](C#Cc3cocc3N(C)C)C[C@@H]2C1 | 10 |
| CC(=O)[C@@H]1CC[C@@H]2NCC[C@H](C#Cc3cocc3N(C)C)C[C@@H]2C1 | 15 |

C10H10FN (±0.9 kJ/mol)

| isomer | relative enthalpy (kJ/mol) |
| --- | --- |
| Cc1ccc(/N=C/C=C/F)cc1 | 0 |
| Cc1ccc(/N=C\C=C\F)cc1 | 11 |
| Cc1ccc(/N=C\C=C/F)cc1 | 12 |
| Cc1ccc(/N=C/C=C\F)cc1 | 0 |

C7H12BFO2 (±2 kJ/mol)

| isomer | relative enthalpy (kJ/mol) |
| --- | --- |
| OB(O)[C@@H]1C=CCC[C@@H]1CF | 0 |
| C=C[C@@H](F)C[C@@H](C=C)B(O)O | 79 |